Computed positions (Å) and forces (eV/Å, ±0.009), distorted molecules. Atoms in the order of the SMILES, hydrogens last

C#C/C=C\Cc1ccc(Cl)cc1

Energy above the relaxed shape: 1.581 eV

21
positions, forces
C -0.024 1.592 3.801 4.072 -2.318 -3.850
C 0.833 1.111 3.000 -1.919 1.407 2.638
C 1.940 0.631 2.156 -3.555 -1.030 -0.876
C 1.667 -0.296 1.164 2.989 1.624 1.197
C 0.386 -0.987 0.961 -0.809 0.123 -0.974
C -0.196 -0.535 -0.438 -0.280 -2.564 -0.051
C -0.683 0.760 -0.638 2.669 -2.922 3.794
C -1.228 1.085 -1.772 -2.457 2.391 -6.670
C -1.345 0.176 -2.880 2.114 -1.900 4.480
Cl -2.030 0.558 -4.316 -0.894 0.694 -1.906
C -0.833 -1.175 -2.641 -2.924 1.882 -5.811
C -0.322 -1.553 -1.516 1.933 1.887 6.299
H -0.782 1.865 4.449 -0.891 0.428 0.739
H 2.840 1.161 2.247 1.191 0.334 0.002
H 2.571 -0.504 0.518 -1.362 -0.078 0.512
H 0.608 -2.083 0.895 -0.565 0.815 0.283
H -0.300 -0.709 1.824 0.649 -0.642 -1.193
H -0.493 1.407 0.182 -0.244 0.918 0.379
H -1.512 2.146 -2.024 0.080 -1.188 0.570
H -0.945 -1.902 -3.477 0.081 0.658 0.602
H 0.027 -2.534 -1.286 0.123 -0.520 -0.163

Fc1ccc(C2CC2)cc1

Energy above the relaxed shape: 0.392 eV

19
positions, forces
F -3.436 -0.557 -2.176 0.260 0.270 -0.080
C -2.286 -0.297 -1.528 -0.898 -2.064 1.452
C -1.943 -1.073 -0.435 -0.211 -0.322 0.162
C -0.756 -0.799 0.230 0.013 0.000 0.021
C 0.085 0.237 -0.184 0.352 0.013 0.282
C 1.356 0.549 0.514 -0.001 -0.015 0.014
C 2.197 -0.552 1.107 0.021 -0.022 0.009
C 1.470 0.395 2.010 0.004 0.000 0.021
C -0.299 0.994 -1.290 1.910 -0.160 1.704
C -1.454 0.677 -1.886 -1.972 3.748 -5.522
H -2.599 -1.871 -0.119 0.026 -0.034 0.055
H -0.488 -1.404 1.086 -0.004 0.002 -0.011
H 1.902 1.377 0.086 -0.001 0.002 -0.002
H 1.817 -1.558 1.015 -0.005 0.003 0.000
H 3.270 -0.461 1.030 -0.004 0.005 0.000
H 2.046 1.132 2.548 -0.006 -0.005 -0.007
H 0.595 0.030 2.529 0.005 0.004 -0.004
H 0.337 1.803 -1.626 -0.164 -0.029 -0.107
H -1.785 1.320 -2.828 0.678 -1.398 2.011

O=Cc1ccnc(-c2ccc(F)cc2)n1

Energy above the relaxed shape: 5.012 eV

22
positions, forces
O 4.399 2.280 -0.179 -0.586 -0.443 -1.225
C 3.581 1.427 -0.493 0.159 0.606 3.574
C 2.140 1.537 0.035 2.678 1.904 -1.610
C 1.699 2.737 0.495 -4.333 -0.775 -0.013
C 0.289 2.859 0.611 3.215 -9.662 -1.976
N -0.522 1.722 0.447 2.304 -0.169 0.669
C 0.135 0.456 0.173 0.022 9.013 -0.343
C -0.764 -0.543 -0.090 3.080 -5.659 -1.016
C -0.186 -1.773 -0.464 -0.188 -3.006 -0.059
C -1.031 -2.971 -0.488 4.636 9.892 1.052
C -2.269 -2.924 -0.201 -6.495 2.630 1.817
F -3.048 -3.922 -0.338 -1.543 -4.669 -0.745
C -2.999 -1.851 0.206 7.102 6.033 -0.367
C -2.028 -0.614 0.229 -8.549 0.266 1.654
N 1.409 0.521 -0.182 -1.309 -4.615 -0.021
H 3.882 0.399 -0.672 0.083 -0.328 -1.124
H 2.223 3.585 0.479 2.505 2.796 0.353
H -0.225 3.582 0.932 -3.512 6.194 1.978
H 0.923 -1.877 -0.633 -1.503 0.168 0.042
H -0.702 -3.775 -0.766 4.001 -8.527 -2.954
H -3.990 -1.630 0.333 -2.163 -0.262 0.359
H -2.504 0.381 0.483 0.395 -1.384 -0.048